## Heart of single atoms of H and O, H10O10, computed

Start (Å):
O 0.05 0.90 0.14
H 0.37 1.76 0.04
O 1.05 2.26 -0.02
H 2.17 2.11 0.08
O 2.82 1.56 -0.01
H 3.02 0.65 -0.00
O 2.75 -0.17 -0.01
H 2.18 -0.92 0.03
O 1.49 -1.40 0.06
H 0.78 -2.09 0.03
O 0.20 -2.78 0.02
H -0.83 -2.07 -0.02
O -1.50 -1.46 -0.07
H -2.21 -0.87 -0.08
O -2.69 -0.14 0.05
H -2.98 0.67 0.05
O -2.75 1.56 0.04
H -2.08 2.08 -0.08
O -1.20 2.22 -0.07
H -0.37 1.67 0.12

Relaxed: H2O2 and 8 HO
Energy released: 41.3 eV, ±2%

Heated to 2200 K, 1.5 ps at each temperature: 4 H2O2 and 2 HO

* * *

## Pair of linked rings of single atoms of Be and O, Be13O11

Start (Å):
Be (2.87, -0.01, 0.01); O (2.35, 1.43, 0.11); O (1.38, 2.54, -0.05); Be (0.06, 2.73, 0.06); O (-1.50, 2.60, -0.06); O (-2.45, 1.31, -0.16); O (-2.75, 0.05, -0.07); O (-2.48, -1.53, -0.06); Be (-1.57, -2.52, -0.09); Be (0.09, -2.77, 0.04); Be (1.36, -2.30, -0.01); Be (2.31, -1.45, 0.10); O (5.81, -0.01, 0.11); O (5.38, 0.02, 1.41); Be (4.24, 0.00, 2.35); O (2.89, -0.01, 2.70); Be (1.46, -0.03, 2.58); Be (0.44, 0.03, 1.42); Be (0.26, 0.03, -0.09); Be (0.54, 0.02, -1.33); O (1.40, -0.11, -2.55); Be (2.95, -0.04, -2.82); O (4.29, -0.06, -2.44); Be (5.44, 0.00, -1.46)

Relaxed: Be13O11
Energy released: 951 kcal/mol, ±2%

* * *

## Spring of single atoms of Al, Cl and H, Al13H8Cl3

Start (Å):
Al 2.27 1.67 0.35
H 0.75 2.58 0.72
H -0.98 2.58 1.16
Al -2.49 1.53 1.53
Al -2.76 -0.19 1.86
Cl -2.08 -1.80 2.18
Al -0.55 -2.76 2.69
Al 1.25 -2.54 2.94
Al 2.48 -1.14 3.41
H 2.84 0.55 3.85
Al 1.97 2.08 4.19
Al 0.32 2.74 4.42
Al -1.36 2.25 4.79
Al -2.63 1.03 5.38
H -2.58 -0.69 5.63
Al -1.76 -2.21 5.95
Cl -0.04 -2.86 6.45
H 1.62 -2.28 6.71
Al 2.68 -0.79 7.07
H 2.59 1.04 7.57
Al 1.56 2.36 7.89
H -0.17 2.72 8.29
H -1.83 2.11 8.58
Cl -2.67 0.59 9.05

Relaxed: Al11H6Cl2, Al2H and HCl
Energy released: 978 kcal/mol, ±2%

Relaxed positions (Å):
Al 2.32 1.49 1.49
H 1.31 2.99 1.48
H -1.50 1.82 0.73
Al -1.87 1.55 2.25
Al -4.12 0.56 3.16
Cl -3.53 -1.79 2.80
Al -1.68 -0.89 3.76
Al 0.59 -0.01 2.98
Al 3.36 1.29 3.81
H 3.61 2.72 4.86
Al 1.88 2.81 5.26
Al 0.68 2.65 3.03
Al -1.21 2.07 4.68
Al -3.17 0.79 5.54
H -2.64 -0.05 6.93
Al -1.39 -1.13 6.28
Cl -1.47 -2.74 7.66
H 3.08 -2.65 4.06
Al 2.72 -1.14 4.30
H 2.23 -0.87 5.90
Al 1.01 0.39 5.54
H 0.05 -0.33 6.77
H -1.03 -1.10 9.47
Cl -0.82 0.09 9.91

Heated to 2200 K, 1.5 ps at each temperature: Al11H4Cl, AlH2, AlCl, HCl and H

* * *

## Spring of single atoms of B, B24

Start (Å):
B (1.77, 1.39, 0.26); B (0.69, 2.15, 0.55); B (-0.88, 2.10, 0.92); B (-2.20, 1.30, 1.33); B (-2.30, -0.15, 1.50); B (-1.73, -1.50, 1.88); B (-0.42, -2.37, 2.26); B (1.05, -2.16, 2.46); B (1.95, -1.11, 2.91); B (2.37, 0.47, 3.11); B (1.63, 1.73, 3.49); B (0.26, 2.30, 3.72); B (-1.26, 1.99, 4.03); B (-2.24, 0.83, 4.38); B (-2.28, -0.65, 4.74); B (-1.44, -1.82, 5.02); B (0.01, -2.34, 5.40); B (1.34, -1.73, 5.70); B (2.15, -0.67, 6.03); B (2.32, 0.86, 6.27); B (1.25, 1.94, 6.74); B (-0.18, 2.33, 6.99); B (-1.55, 1.78, 7.12); B (-2.29, 0.46, 7.54)

Relaxed: B24
Energy released: 27.8 eV, ±2%

Relaxed positions (Å):
B 2.19 1.35 2.07
B 0.88 2.13 2.05
B -0.65 2.41 2.54
B -1.91 1.40 2.58
B -2.57 -0.05 2.64
B -2.17 -1.59 2.95
B -0.82 -2.38 3.31
B 0.78 -2.14 3.39
B 2.10 -1.27 3.45
B 2.53 0.38 3.30
B 1.84 2.00 3.56
B 0.27 2.64 3.98
B -1.25 2.02 4.09
B -2.32 0.75 4.21
B -2.95 -0.75 4.13
B -1.66 -1.65 4.67
B -0.10 -2.20 4.82
B 1.37 -1.63 4.91
B 2.53 -0.47 4.79
B 2.34 1.10 4.97
B 1.37 2.36 5.15
B -0.17 1.99 5.48
B -1.39 1.01 5.77
B -2.22 -0.28 5.56

* * *

## Spring of single atoms of Na, Na24

Start (Å):
Na (3.68, 2.74, 0.57); Na (1.17, 4.13, 1.12); Na (-1.59, 4.08, 1.75); Na (-3.77, 2.27, 2.38); Na (-4.31, -0.40, 2.90); Na (-3.19, -2.81, 3.57); Na (-0.88, -4.35, 4.15); Na (1.98, -3.99, 4.73); Na (3.85, -1.96, 5.28); Na (4.26, 0.75, 5.95); Na (3.07, 3.14, 6.49); Na (0.38, 4.34, 7.11); Na (-2.37, 3.82, 7.58); Na (-4.14, 1.65, 8.23); Na (-4.22, -1.05, 8.82); Na (-2.67, -3.47, 9.52); Na (-0.18, -4.28, 9.99); Na (2.49, -3.59, 10.59); Na (4.19, -1.26, 11.31); Na (4.15, 1.46, 11.78); Na (2.42, 3.77, 12.51); Na (-0.29, 4.41, 12.99); Na (-2.82, 3.26, 13.57); Na (-4.35, 0.91, 14.28)

Relaxed: Na24
Energy released: 250 kcal/mol, ±2%

Heated to 2200 K, 1.5 ps at each temperature: Na18 and 3 Na2

* * *

## Tree of single atoms of Br and K, K4Br8

Start (Å):
K (-0.01, 0.03, 0.03); Br (0.03, 3.43, -0.10); Br (-0.04, 6.95, -0.07); Br (0.06, 10.22, 0.06); K (0.07, 13.82, -0.12); K (0.00, 17.19, 0.08); K (-7.35, 7.38, 0.07); Br (-3.67, 6.19, 0.15); Br (3.71, 6.11, 0.06); Br (7.35, 7.34, -0.01); Br (-4.87, 13.47, 0.04); Br (4.89, 13.38, 0.05)

Relaxed: K4Br6 and Br2
Energy released: 1383 kJ/mol, ±2%

Heated to 2200 K, 1.5 ps at each temperature: K4Br4 and 2 Br2